## Enthalpies of isomers, computed (gas phase, 298.15 K)

### C16H28N2O5S (±1.4 kJ/mol)

isomer	enthalpy above the lowest of these (kJ/mol)
CCO[C@]1(S(C)(=O)=O)CO[C@@H](C#C[C@]2(NC)CC[C@@H](CO)CN2)C1	6
CCO[C@]1(S(C)(=O)=O)CO[C@H](C#C[C@]2(NC)CC[C@@H](CO)CN2)C1	5
CCO[C@]1(S(C)(=O)=O)CO[C@@H](C#C[C@]2(NC)CC[C@H](CO)CN2)C1	0
CCO[C@]1(S(C)(=O)=O)CO[C@H](C#C[C@@]2(NC)CC[C@H](CO)CN2)C1	4

### C4H6F3NO3S (±0.9 kJ/mol)

isomer	enthalpy above the lowest of these (kJ/mol)
CS(=O)(=O)/C=N\COC(F)(F)F	20
CS(=O)(=O)/C=N/COC(F)(F)F	0

### C9H9NOS2 (±2 kJ/mol)

isomer	enthalpy above the lowest of these (kJ/mol)
C[S@](=O)c1ccc(-c2cccs2)[nH]1	161
N#CCCC(=O)SCc1cccs1	90
NC(=O)c1ccc2c(c1)CSCS2	0
N#CCSSCOc1ccccc1	131
N#Cc1ccc(CSSCO)cc1	81

### C15H20N2O2S (±1.3 kJ/mol)

isomer	enthalpy above the lowest of these (kJ/mol)
ON[C@]1(/N=C\c2ccccc2)CCS[C@H]2OCCC[C@H]21	39
ON[C@]1(/N=C/c2ccccc2)CCS[C@@H]2OCCC[C@H]21	18
ON[C@]1(/N=C/c2ccccc2)CCS[C@@H]2OCCC[C@@H]21	0
ON[C@]1(/N=C/c2ccccc2)CCS[C@H]2OCCC[C@@H]21	18

### C17H25N3O2S2 (±1.4 kJ/mol)

isomer	enthalpy above the lowest of these (kJ/mol)
C[C@H](OC(=O)c1nnns1)[C@@H]1CC[C@H]2CC[C@H]3CCCC[C@@H]3[C@@H]2S1	27
C[C@H](OC(=O)c1nnns1)[C@H]1CC[C@H]2CC[C@@H]3CCCC[C@H]3[C@H]2S1	0
C[C@H](OC(=O)c1nnns1)[C@H]1CC[C@H]2CC[C@@H]3CCCC[C@@H]3[C@@H]2S1	6
C[C@H](OC(=O)c1nnns1)[C@H]1CC[C@@H]2CC[C@@H]3CCCC[C@H]3[C@@H]2S1	20

### C5H8O3 (±1.5 kJ/mol)

isomer	enthalpy above the lowest of these (kJ/mol)
CC(=O)O/C=C(/C)O	0
CC(=O)[C@H](O)[C@H]1CO1	114
C[C@H](C(=O)O)[C@H]1CO1	46
C=C[C@H](O)O/C=C\O	145
COC[C@H]1COC1=O	85

### C9H7N3O3 (±3 kJ/mol)

isomer	enthalpy above the lowest of these (kJ/mol)
Nc1cc(-c2ccc([N+](=O)[O-])cc2)no1	0
Nc1ccc(-c2cc([N+](=O)[O-])no2)cc1	34

### C11H13F2N5O5S (±1.4 kJ/mol)

isomer	enthalpy above the lowest of these (kJ/mol)
CONc1nc(C(=O)O)nnc1C(=O)N1C[C@H](C(F)F)CS[C@@H]1O	0
CONc1nc(C(=O)O)nnc1C(=O)N1C[C@H](C(F)F)CS[C@H]1O	9